Reaction enthalpies from bond strengths, calculated (gas phase, 298.15 K, bond dissociation enthalpies in kJ/mol, machine-learned potential, ±2 kJ/mol):

COC(=O)c1ccc(C(=O)OC)[nH]1 + O -> COO + COC(=O)c1ccc(C=O)[nH]1: ΔH 349.9 kJ/mol
  broken: O-C in COC(=O)c1ccc(C(=O)OC)[nH]1 423.8, O-H in O 496.4
  formed: O-O in COO 184.3, C-H in COC(=O)c1ccc(C=O)[nH]1 386.0

N#Cc1ccccc1Cl + O -> N#CO + Clc1ccccc1: ΔH 83.0 kJ/mol
  broken: C-C in N#Cc1ccccc1Cl 557.4, O-H in O 496.4
  formed: C-O in N#CO 491.9, C-H in Clc1ccccc1 478.9

O=C1CC(c2ccncc2)C(=O)N1 + C -> Cc1ccncc1 + O=C1CCC(=O)N1: ΔH 5.7 kJ/mol
  broken: C-C in O=C1CC(c2ccncc2)C(=O)N1 397.1, C-H in C 438.0
  formed: C-C in Cc1ccncc1 432.1, C-H in O=C1CCC(=O)N1 397.3